Calculated positions (Å), a relaxed molecule. Atoms in the order of the SMILES, hydrogens last

atom x y z
C1 3.735 3.665 -1.852
C2 2.608 2.775 -1.412
C3 1.468 2.617 -2.198
C4 0.440 1.769 -1.808
C5 0.519 1.060 -0.609
C6 -0.561 0.172 -0.178
C7 -0.556 -0.985 0.575
C8 -1.906 -1.391 0.646
C9 -2.479 -2.593 1.330
C10 -1.943 -3.881 0.710
C11 -2.196 -2.556 2.830
N12 -2.696 -0.545 -0.009
N13 -1.858 0.385 -0.508
C14 1.657 1.217 0.184
C15 2.684 2.060 -0.216
H16 3.373 4.476 -2.482
H17 4.471 3.101 -2.428
H18 4.249 4.100 -0.996
H19 1.387 3.158 -3.132
H20 -0.418 1.641 -2.457
H21 0.309 -1.480 0.982
H22 -3.559 -2.550 1.173
H23 -0.862 -3.949 0.841
H24 -2.393 -4.753 1.187
H25 -2.157 -3.923 -0.357
H26 -2.590 -1.646 3.281
H27 -1.122 -2.588 3.017
H28 -2.649 -3.413 3.326
H29 -2.239 1.182 -0.983
H30 1.724 0.691 1.126
H31 3.556 2.175 0.417

Bonds of each atom but hydrogen, with their lengths:
C1: C2 1.502, H16 1.089, H17 1.092, H18 1.089
C2: C1 1.502, C3 1.394, C15 1.395
C3: C2 1.394, C4 1.389, H19 1.082
C4: C3 1.389, C5 1.395, H20 1.083
C5: C4 1.395, C6 1.463, C14 1.396
C6: C5 1.463, C7 1.380, N13 1.355
C7: C6 1.380, C8 1.412, H21 1.077
C8: C7 1.412, C9 1.497, N12 1.330
C9: C8 1.497, C10 1.527, C11 1.527, H22 1.092
C10: C9 1.527, H23 1.091, H24 1.091, H25 1.089
C11: C9 1.527, H26 1.089, H27 1.091, H28 1.089
N12: C8 1.330, N13 1.348
N13: C6 1.355, N12 1.348, H29 1.003
C14: C5 1.396, C15 1.388, H30 1.081
C15: C2 1.395, C14 1.388, H31 1.084

Aromatic bonds: C2:C3, C2:C15, C3:C4, C4:C5, C5:C14, C6:C7, C6:N13, C7:C8, C8:N12, N12:N13, C14:C15

SMILES: Cc1ccc(-c2cc(C(C)C)n[nH]2)cc1